Tautomers (calculated, gas phase, 298.15 K, machine-learned potential, ±1.9 kJ/mol)

tautomer A           tautomer B         ΔH (A to B) (kJ/mol)  ΔG (A to B) (kJ/mol)  B at equilibrium (%)
OC1=CCC1O            O=C1CCC1O          -57.4                 -58.6                 >99
OC1=CCC1OC(F)(F)F    O=C1CCC1OC(F)(F)F  -46.8                 -48.5                 >99
OC1=C(OC(F)(F)F)CC1  O=C1CCC1OC(F)(F)F  -50.1                 -51.6                 >99